Calculated positions (Å), a relaxed molecule. Atoms in no particular order

C1: at (-1.431, -1.230, -0.119)
N2: at (-2.471, -1.419, -0.828)
H3: at (-2.438, -2.340, -1.262)
C4: at (2.321, 0.595, -0.081)
H5: at (0.099, 1.763, 0.617)
O6: at (1.137, -0.005, 0.390)
C7: at (0.006, 0.793, 0.115)
H8: at (-0.636, -1.971, -0.020)
H9: at (3.147, -0.056, 0.190)
H10: at (2.298, 0.714, -1.169)
H11: at (-1.100, -0.140, 1.676)
H12: at (-2.109, 0.681, 0.471)
H13: at (2.474, 1.578, 0.374)
C14: at (-1.226, 0.060, 0.611)
H15: at (-0.070, 0.979, -0.963)

Bonds of each atom but hydrogen, with their lengths:
C1: N2 1.273, H8 1.091, C14 1.496
N2: C1 1.273, H3 1.019
C4: O6 1.408, H9 1.086, H10 1.095, H13 1.094
O6: C4 1.408, C7 1.411
C7: H5 1.096, O6 1.411, C14 1.517, H15 1.097
C14: C1 1.496, C7 1.517, H11 1.091, H12 1.089

Double bond: C1=N2

SMILES: COCCC=N

Atoms in the order of the SMILES: C4, O6, C7, C14, C1, N2